# Calculated conformers of C#CC=C=CCC#C (gas phase, atoms numbered as in the SMILES, hydrogens last, ±0.004 eV)

conformer: shape; ΔE (eV)
1: C4-C5-C6-C7 -123°; 0.000
2: C4-C5-C6-C7 -125°; 0.006